Enthalpies of isomers (computed, gas phase, 298.15 K)

C3H3ClO (±0.15 kcal/mol)

isomer	relative enthalpy (kcal/mol)
O=C/C=C/Cl	0.0
O=C/C=C\Cl	1.2

C11H19NO2S (±0.2 kcal/mol)

isomer	relative enthalpy (kcal/mol)
COC(=O)[C@H]1CC[C@@H]2NCSCC[C@H]2C1	0.0
COC(=O)[C@H]1CC[C@H]2NCSCC[C@H]2C1	0.0
COC(=O)[C@H]1CC[C@@H]2NCSCC[C@@H]2C1	1.4
COC(=O)[C@H]1CC[C@H]2NCSCC[C@@H]2C1	4.0

C7H3F3N2O (±0.6 kcal/mol)

isomer	relative enthalpy (kcal/mol)
FC(F)(F)c1ccc2nnoc2c1	0.0
FC(F)(F)OC#Cc1cnccn1	29.8
FC(F)(F)OC#Cc1cccnn1	47.8